## Computed reaction energies (isolated molecules, 298.15 K, machine-learned potential, ±3 kJ/mol)

reaction: heat of reaction (kJ/mol) | Gibbs energy of reaction (kJ/mol)
- N#CCC=NCCC#N + C ⇌ C#N + CCCN=CCC#N: 39 | 37
- N#CCC=NCCC#N + C ⇌ CC#N + CC=NCCC#N: -5 | -11
- N#CCCN=C[N+](=O)[O-] + C ⇌ C#N + CCCN=C[N+](=O)[O-]: 32 | 30
- N#CCCN=C[N+](=O)[O-] + C ⇌ CCC#N + CN=C[N+](=O)[O-]: 9 | -1